Distorted molecules: calculated positions (Å) and forces (eV/Å, ±0.009); atoms in the order of the SMILES, hydrogens last

C=CC[C@@H]1C=C[C@@H](C#CC)C=C1

Energy above the relaxed shape: 0.364 eV

26
positions, forces
C 0.414 2.875 3.413 0.008 0.013 -0.011
C 0.125 1.576 3.337 -0.019 -0.007 0.013
C 0.888 0.579 2.525 0.005 -0.035 0.022
C 0.026 -0.076 1.426 -0.089 0.009 0.375
C 0.752 -1.232 0.809 -0.022 0.024 0.050
C 1.013 -1.350 -0.490 0.253 -0.411 -0.192
C 0.595 -0.334 -1.519 0.656 -1.169 0.295
C -0.207 -0.964 -2.579 -0.120 0.064 0.001
C -0.874 -1.485 -3.438 0.045 0.028 0.048
C -1.684 -2.117 -4.476 0.013 0.026 -0.015
C -0.113 0.746 -0.834 -1.326 3.654 -5.307
C -0.402 0.928 0.400 -0.221 -0.431 3.245
H -0.178 3.550 4.014 0.006 -0.008 0.001
H 1.256 3.292 2.876 -0.008 -0.001 0.001
H -0.730 1.193 3.887 0.008 0.006 -0.010
H 1.755 1.054 2.062 0.003 0.001 -0.005
H 1.258 -0.214 3.180 0.013 0.006 0.013
H -0.873 -0.464 1.924 0.014 -0.031 0.026
H 1.087 -2.010 1.488 -0.004 0.017 -0.021
H 1.543 -2.219 -0.862 0.008 -0.019 0.056
H 1.501 0.058 -1.998 -0.064 0.088 0.051
H -2.638 -1.604 -4.585 0.009 -0.003 0.004
H -1.885 -3.157 -4.227 -0.005 -0.020 0.005
H -1.171 -2.089 -5.436 -0.008 -0.002 0.009
H -0.487 1.590 -1.586 0.792 -1.765 1.546
H -0.938 1.797 0.763 0.052 -0.034 -0.200

Bond to hydrogen, length, relaxed length, force on H away from its neighbour:
C1–H13 1.080 1.080 -0.008
C1–H14 1.082 1.082 -0.007
C2–H15 1.086 1.086 -0.013
C3–H16 1.092 1.092 0.005
C3–H17 1.093 1.093 0.008
C4–H18 1.099 1.099 0.011
C5–H19 1.086 1.086 -0.027
C6–H20 1.084 1.084 0.000
C7–H21 1.097 1.097 -0.044
C10–H22 1.089 1.089 -0.010
C10–H23 1.088 1.088 0.021
C10–H24 1.089 1.089 -0.012
C11–H25 1.191 1.082 -2.476
C12–H26 1.084 1.084 -0.120

C[C@H](CN(C)C)OC(=O)CCC(=O)O

Energy above the relaxed shape: 9.392 eV

31
positions, forces
C -0.159 2.757 -1.372 4.207 -3.895 0.935
C -0.337 1.137 -0.898 -2.447 7.620 -0.520
C -1.938 0.982 -0.865 5.998 0.787 7.003
N -2.107 -0.310 -0.407 -2.216 -3.158 0.375
C -3.510 -0.451 0.241 0.846 2.646 -5.300
C -1.864 -1.279 -1.597 -5.173 -3.454 9.352
O 0.392 1.017 0.452 -5.855 4.861 -6.758
C 0.880 -0.102 0.307 -1.309 9.925 21.518
O 1.247 -0.871 -0.288 5.954 -15.576 -16.258
C 1.304 -0.181 1.922 3.380 -4.548 -2.932
C 2.461 -1.356 1.949 -1.144 1.160 0.554
C 3.816 -0.937 1.298 -9.213 6.322 0.362
O 3.968 0.151 0.781 0.790 0.133 0.028
O 4.552 -1.868 1.297 9.445 -5.601 -2.097
H 0.982 2.834 -1.539 -1.549 0.235 0.640
H -0.469 3.502 -0.703 -0.684 0.677 0.908
H -0.489 2.838 -2.344 -1.431 0.378 -1.936
H 0.132 0.653 -1.709 0.688 -1.183 -0.223
H -2.218 1.757 -0.083 -0.020 -1.029 -0.664
H -2.268 1.321 -1.709 -2.375 1.359 -5.481
H -3.652 -1.451 0.405 -0.395 -2.310 1.230
H -3.556 0.272 1.089 -0.389 -0.789 -0.897
H -4.269 -0.259 -0.792 1.312 0.067 3.292
H -0.943 -1.348 -1.812 6.944 -0.344 -1.105
H -2.352 -0.948 -2.366 -3.527 1.280 -4.576
H -2.189 -2.430 -1.108 0.654 3.352 -1.969
H 0.490 -0.468 2.480 -1.803 -0.568 1.436
H 1.699 0.740 2.171 0.862 1.626 0.818
H 2.675 -1.540 2.987 0.315 -0.120 0.661
H 2.152 -2.384 1.578 0.139 1.538 0.006
H 5.386 -1.503 0.749 -2.002 -1.393 1.599

Bond to hydrogen, length, relaxed length, force on H away from its neighbour:
C1–H15 1.156 1.088 -1.606
C1–H16 1.048 1.089 1.263
C1–H17 1.030 1.090 2.316
C2–H18 1.054 1.088 1.020
C3–H19 1.136 1.092 -1.154
C3–H20 0.968 1.104 6.067
C5–H21 1.023 1.089 2.509
C5–H22 1.115 1.088 -1.177
C5–H23 1.296 1.102 -3.382
C6–H24 0.948 1.086 7.020
C6–H25 0.969 1.101 5.845
C6–H26 1.292 1.088 -3.896
C10–H27 1.028 1.090 2.366
C10–H28 1.033 1.087 1.977
C11–H29 1.076 1.091 0.721
C11–H30 1.136 1.087 -1.432
O14–H31 1.063 0.964 -2.874

CC#Cc1cccc([N+](=O)[O-])c1

Energy above the relaxed shape: 0.499 eV

19
positions, forces
C 4.190 0.781 -0.196 -0.208 -0.159 -0.240
C 2.762 0.465 -0.259 -1.040 -0.162 0.393
C 1.567 0.211 -0.253 1.796 0.378 -0.271
C 0.183 -0.063 -0.314 -1.330 0.488 1.488
C -0.438 -0.458 -1.512 -0.575 -0.329 0.415
C -1.791 -0.763 -1.554 -1.854 0.277 1.142
C -2.638 -0.593 -0.382 5.511 0.350 -0.969
C -1.994 -0.210 0.797 2.240 0.562 -1.661
N -2.754 -0.048 1.972 -3.160 -0.507 0.000
O -2.201 0.288 2.978 0.818 0.485 1.529
O -3.987 -0.265 1.892 1.235 0.187 0.057
C -0.598 0.122 0.881 -1.160 -1.414 -2.368
H 4.762 -0.100 -0.459 0.144 -0.086 -0.267
H 4.526 1.057 0.797 -0.244 0.203 0.165
H 4.410 1.587 -0.894 0.153 -0.065 0.065
H 0.141 -0.576 -2.406 0.325 0.002 -0.189
H -2.284 -1.113 -2.477 0.522 0.305 0.563
H -3.616 -0.803 -0.359 -3.368 -0.706 -0.144
H -0.161 0.399 1.813 0.194 0.192 0.292

Bond to hydrogen, length, relaxed length, force on H away from its neighbour:
C1–H13 1.083 1.087 0.211
C1–H14 1.084 1.088 0.127
C1–H15 1.089 1.089 -0.059
C5–H16 1.072 1.081 0.333
C6–H17 1.103 1.080 -0.801
C7–H18 1.001 1.077 3.437
C12–H19 1.066 1.078 0.385

CO[C@@H]1CC[C@@H](O)CC1

Energy above the relaxed shape: 0.198 eV

23
positions, forces
C 2.424 0.465 -1.430 0.746 0.565 0.070
O 1.313 0.952 -0.775 -1.242 0.374 0.193
C 0.990 0.298 0.453 0.049 0.680 -0.407
C 0.558 -1.130 0.251 -1.032 -0.818 0.127
C -0.746 -1.238 -0.581 0.756 0.149 0.900
C -1.846 -0.417 0.030 0.077 0.500 1.000
O -2.191 -1.068 1.276 -0.311 0.513 -0.076
C -1.386 1.053 0.287 -1.608 -0.797 -0.366
C -0.123 1.123 1.069 0.267 -0.629 2.080
H 2.296 -0.531 -1.806 -0.056 -0.633 -0.294
H 3.258 0.498 -0.741 0.584 -0.269 0.120
H 2.657 1.146 -2.246 -0.131 -0.097 -0.077
H 1.873 0.324 1.086 0.259 0.020 0.240
H 0.382 -1.605 1.228 0.114 0.267 -0.211
H 1.327 -1.712 -0.234 0.356 -0.128 -0.136
H -1.070 -2.269 -0.667 0.030 -0.158 -0.013
H -0.537 -0.851 -1.554 0.032 0.213 -0.850
H -2.711 -0.447 -0.623 -0.250 0.206 -0.150
H -2.878 -0.539 1.715 0.451 -0.317 -0.338
H -1.224 1.508 -0.684 -0.107 0.220 -0.208
H -2.219 1.593 0.801 0.611 -0.274 -0.390
H -0.284 0.721 2.111 0.022 0.201 -0.953
H 0.152 2.156 1.236 0.386 0.216 -0.260

Bond to hydrogen, length, relaxed length, force on H away from its neighbour:
C1–H10 1.072 1.093 0.698
C1–H11 1.082 1.095 0.518
C1–H12 1.088 1.086 -0.031
C3–H13 1.087 1.099 0.351
C4–H14 1.101 1.090 -0.321
C4–H15 1.079 1.090 0.384
C5–H16 1.084 1.090 0.142
C5–H17 1.068 1.091 0.858
C6–H18 1.084 1.095 0.284
O7–H19 0.972 0.959 -0.644
C8–H20 1.084 1.090 0.263
C8–H21 1.118 1.094 -0.767
C9–H22 1.128 1.091 -0.955
C9–H23 1.082 1.091 0.264